One bond to hydrogen stretched or pressed, computed positions (nm) and forces (kJ/mol/nm, ±9). Atoms in the order of the SMILES, hydrogens last

molecule                bond    relaxed length (nm)  length (nm)  force on H, away from its neighbour (kJ/mol/nm)  energy above the relaxed shape (kJ/mol)
OCC[C@H]1CCC=C1c1ccco1  C4–H19  0.1091               0.1200       -2498                                            15.1
C/N=C(/CC#N)CCCl        C1–H10  0.1091               0.1199       -2479                                            14.9

OCC[C@H]1CCC=C1c1ccco1:

atom x y z Fx Fy Fz
O1 0.0091 0.2021 -0.2469 -12 -7 56
C2 0.0906 0.2367 -0.1352 -7 9 -39
C3 0.0470 0.1505 -0.0189 -44 -66 -117
C4 0.0768 0.0017 -0.0405 -608 -541 -2044
C5 0.2239 -0.0343 -0.0124 19 -11 -75
C6 0.2271 -0.0814 0.1342 9 -17 10
C7 0.0857 -0.1267 0.1576 -3 7 -3
C8 0.0036 -0.0831 0.0610 -43 -8 -99
C9 -0.1388 -0.1042 0.0508 24 6 -12
C10 -0.2295 -0.0671 -0.0440 -38 -6 7
C11 -0.3562 -0.1172 -0.0003 35 9 6
C12 -0.3328 -0.1805 0.1172 18 2 4
O13 -0.2012 -0.1737 0.1503 -10 -5 6
H14 0.0378 0.2533 -0.3225 18 32 -41
H15 0.0780 0.3424 -0.1102 -4 4 6
H16 0.1962 0.2196 -0.1584 2 -8 6
H17 -0.0601 0.1654 -0.0041 6 -5 0
H18 0.0971 0.1844 0.0722 21 -11 9
H19 0.0449 -0.0270 -0.1526 655 605 2333
H20 0.2916 0.0490 -0.0315 -15 -6 -7
H21 0.2539 -0.1168 -0.0770 1 7 15
H22 0.3001 -0.1607 0.1505 -4 10 -7
H23 0.2533 -0.0002 0.2028 0 4 -4
H24 0.0542 -0.1840 0.2436 -4 1 0
H25 -0.2080 -0.0108 -0.1331 3 -3 2
H26 -0.4513 -0.1074 -0.0494 -14 2 -11
H27 -0.3959 -0.2328 0.1866 -9 -7 0

C/N=C(/CC#N)CCCl:

atom x y z Fx Fy Fz
C1 -0.2136 0.0579 0.1260 1169 727 1696
N2 -0.1488 -0.0583 0.0667 53 95 75
C3 -0.0311 -0.0471 0.0205 -29 4 -4
C4 0.0260 -0.1710 -0.0460 -3 -2 -35
C5 0.1645 -0.1972 -0.0066 15 3 14
N6 0.2745 -0.2125 0.0255 -23 0 -9
C7 0.0565 0.0758 0.0225 -11 -3 6
C8 0.1125 0.1113 -0.1141 -16 23 22
Cl9 -0.0197 0.1395 -0.2312 0 -3 -5
H10 -0.1521 0.1005 0.2197 -1300 -864 -1926
H11 -0.2254 0.1380 0.0528 64 36 64
H12 -0.3122 0.0284 0.1606 54 20 94
H13 -0.0369 -0.2557 -0.0201 0 -3 -1
H14 0.0232 -0.1585 -0.1546 4 -3 23
H15 0.0016 0.1606 0.0622 2 -1 1
H16 0.1415 0.0568 0.0888 5 -1 6
H17 0.1749 0.0326 -0.1550 17 -23 -15
H18 0.1704 0.2030 -0.1093 -2 -6 -3